## Conformers of CC(C)(C)C/C=C\C(=O)CC(C)(C)C (computed, gas phase, atoms numbered as in the SMILES, hydrogens last, from a machine-learned potential, ±0.4 kJ/mol)

conformer	shape	relative energy (kJ/mol)
1	C1-C2-C5-C6 -58°; C2-C5-C6-C7 -103°; C6-C7-C8-O9 2°; C7-C8-C10-C11 -93°; C8-C10-C11-C12 -61°	0.00
2	C1-C2-C5-C6 -62°; C2-C5-C6-C7 106°; C6-C7-C8-O9 -12°; C7-C8-C10-C11 96°; C8-C10-C11-C12 -177°	0.29
3	C1-C2-C5-C6 -176°; C2-C5-C6-C7 -105°; C6-C7-C8-O9 9°; C7-C8-C10-C11 179°; C8-C10-C11-C12 -180°	0.95